## Reaction thermochemistry (calculated, gas phase, 298.15 K, machine-learned potential, ±3 kJ/mol)

reaction,reaction enthalpy (kJ/mol),ΔG (kJ/mol)
N=C(O)Cc1ccccc1 + O[N+](=O)[O-] ⇌ N=C(O)Cc1ccc([N+](=O)[O-])cc1 + O,-125.0,-119.3
N=C(O)Cc1ccccc1 + [H][H] ⇌ NC(O)Cc1ccccc1,-54.9,-17.2